Computed reaction energies (gas phase, 298.15 K, machine-learned potential, ±0.6 kcal/mol)

reaction: type | ΔH (kcal/mol) | ΔG (kcal/mol)
C#CC1CN1CC(=O)O + ClCl (chlorine) = C#CC1C(Cl)N1CC(=O)O + Cl (hydrogen chloride): chlorination of a saturated carbon | -27.5 | -27.3
C#CC1CN1CC(=O)O + CO (methanol) = C#CC1CN1CC(=O)OC + O (water): esterification with methanol | -4.8 | -4.0
C#CC1CN1CC(=O)O + C (methane) = C#CC1CN1C + CC(=O)O (acetic acid): exchange of groups with methane | 1.7 | -1.2
C#CC1CN1CC(=O)O + CN (methylamine) = C#CC1CN1CC(=O)NC + O (water): condensation of the acid with methylamine | -10.2 | -9.9